Computed electron affinities of radicals (isolated molecules, 298.15 K, ±0.5 kcal/mol)

{"radical": "CS(=O)(=O)C1C[N]1", "anion": "CS(=O)(=O)C1C[N-]1", "electron_affinity_kcal_per_mol": 46.3}
{"radical": "CS(=O)(=O)[C]1CN1", "anion": "CS(=O)(=O)[C-]1CN1", "electron_affinity_kcal_per_mol": 47.9}
{"radical": "C=C(C)C1COC(=O)C1[CH]C(=O)O", "anion": "C=C(C)C1COC(=O)C1[CH-]C(=O)O", "electron_affinity_kcal_per_mol": 53.3}
{"radical": "[CH2]S(=O)(=O)C1CN1", "anion": "[CH2-]S(=O)(=O)C1CN1", "electron_affinity_kcal_per_mol": 57.0}
{"radical": "COC(=O)c1cc(N)nc([NH])n1", "anion": "COC(=O)c1cc(N)nc([NH-])n1", "electron_affinity_kcal_per_mol": 59.6}
{"radical": "[CH2]S(=O)(=O)c1cccc(C=CCCO)c1", "anion": "[CH2-]S(=O)(=O)c1cccc(C=CCCO)c1", "electron_affinity_kcal_per_mol": 59.8}
{"radical": "C=C(C)C1COC(=O)[C]1CC(=O)O", "anion": "C=C(C)C1COC(=O)[C-]1CC(=O)O", "electron_affinity_kcal_per_mol": 60.0}
{"radical": "CS(=O)(=O)c1cccc(C=CCC[O])c1", "anion": "CS(=O)(=O)c1cccc(C=CCC[O-])c1", "electron_affinity_kcal_per_mol": 64.8}
{"radical": "COC(=O)c1cc([NH])nc(N)n1", "anion": "COC(=O)c1cc([NH-])nc(N)n1", "electron_affinity_kcal_per_mol": 64.9}
{"radical": "C=Cc1cnc(C([O])=O)cn1", "anion": "C=Cc1cnc(C(=O)[O-])cn1", "electron_affinity_kcal_per_mol": 88.1}
{"radical": "C=C(C)C1COC(=O)C1CC([O])=O", "anion": "C=C(C)C1COC(=O)C1CC(=O)[O-]", "electron_affinity_kcal_per_mol": 88.3}
{"radical": "NC(=O)c1cnccc1C([O])=O", "anion": "NC(=O)c1cnccc1C(=O)[O-]", "electron_affinity_kcal_per_mol": 105.8}